## Computed reaction thermochemistry (gas phase, 298.15 K, ±0.03 eV)

| reaction | ΔH (eV) |
| --- | --- |
| C=Cc1ccc(C(C)C)nn1 + hydrogen bromide, Br ⇌ CC(C)c1ccc(CCBr)nn1 | -0.701 |
| C=Cc1ccc(C(C)C)nn1 + hydrogen bromide, Br ⇌ CC(C)c1ccc(C(C)Br)nn1 | -0.728 |
| C=Cc1ccc(C(C)C)nn1 + chlorine, ClCl ⇌ C=Cc1nnc(C(C)C)cc1Cl + hydrogen chloride, Cl | -1.227 |
| C=Cc1ccc(C(C)C)nn1 + hydrogen chloride, Cl ⇌ CC(C)c1ccc(C(C)Cl)nn1 | -0.640 |